# Computed tautomeric equilibria (isolated molecules, 298.15 K, from a machine-learned potential, ±0.016 eV)

| tautomer A | tautomer B | ΔH (A to B) (eV) | ΔG (A to B) (eV) |
| --- | --- | --- | --- |
| CC(=O)CN=CCN | C=C(O)CN=CCN | 0.471 | 0.513 |
| CC(=O)CN=CCN | CC(O)=CN=CCN | 0.048 | 0.089 |